## Electron affinities of radicals, calculated (gas phase, 298.15 K, ±0.6 kcal/mol)

radical: anion; electron affinity (kcal/mol)
CN(c1ccccc1S([NH])(=O)=O)C(F)F: CN(c1ccccc1S([NH-])(=O)=O)C(F)F; 84.0